Bonds broken and formed (computed, isolated molecules, 298.15 K, bond dissociation enthalpies in kJ/mol, from a machine-learned potential, ±2 kJ/mol)

COC(=O)CC#CCCN + hydrogen fluoride (F) → NF + CCC#CCC(=O)OC; broken N-C in COC(=O)CC#CCCN 370, F-H in hydrogen fluoride (F) 570; formed N-F in NF 292, C-H in CCC#CCC(=O)OC 428; ΔH 940 - 720 = 220 kJ/mol